Electron affinities of radicals, calculated (gas phase, 298.15 K, from a machine-learned potential, ±2 kJ/mol)

{"radical": "O=C1[CH]C(C2CC2)CCN1", "anion": "O=C1[CH-]C(C2CC2)CCN1", "electron_affinity_kj_per_mol": 142}
{"radical": "O=C1CC(C2CC2)CC[N]1", "anion": "O=C1CC(C2CC2)CC[N-]1", "electron_affinity_kj_per_mol": 233}